## Vibrations of C#CCCC(C=O)C=O, C7H8O2 (computed, gas phase, harmonic)

Harmonic vibrations (cm^-1): 45, 60, 94, 114, 171, 242, 256, 300, 340, 357, 546, 632, 645, 650, 658, 778, 823, 901, 919, 984, 1023, 1062, 1101, 1138, 1211, 1238, 1296, 1344, 1371, 1387, 1420, 1431, 1482, 1492, 1770, 1783, 2172, 2934, 2977, 2997, 3048, 3063, 3104, 3113, 3461
Zero-point energy: 82.8 kcal/mol
Entropy at 298.15 K (vibrations below 60 cm^-1 counted as 60): 411.9 J/(mol K)
Rotational constants (GHz): 2.535, 1.019, 0.860